Conformers, computed (isolated molecules, atoms numbered as in the SMILES, hydrogens last, ±0.1 kcal/mol)

Cc1cccc(/C=C/C#N)c1:

conformer: shape; ΔE (kcal/mol)
1: C5-C6-C7-C8 -177°; 0.00
2: C5-C6-C7-C8 1°; 0.01

Cc1cccc(/C=C\C#N)c1:

1: C5-C6-C7-C8 -179°; 0.00
2: C5-C6-C7-C8 2°; 0.17

Cc1cccc(/C=C/C(=O)O)c1:

conformer: shape | ΔE (kcal/mol)
1: C5-C6-C7-C8 180°; C7-C8-C9-O10 -1°; C8-C9-O11-H21 180° | 0.00
2: C5-C6-C7-C8 0°; C7-C8-C9-O10 0°; C8-C9-O11-H21 -180° | 0.01
3: C5-C6-C7-C8 0°; C7-C8-C9-O10 0°; C8-C9-O11-H21 0° | 5.42
4: C5-C6-C7-C8 2°; C7-C8-C9-O10 0°; C8-C9-O11-H21 1° | 5.43
5: C5-C6-C7-C8 -180°; C7-C8-C9-O10 -1°; C8-C9-O11-H21 0° | 5.45

Cc1cccc(/C=C\C(C)(C)C)c1:

1: C5-C6-C7-C8 110°; C7-C8-C9-C10 105° | 0.00
2: C5-C6-C7-C8 79°; C7-C8-C9-C10 24° | 0.01
3: C5-C6-C7-C8 70°; C7-C8-C9-C10 137° | 0.04
4: C5-C6-C7-C8 93°; C7-C8-C9-C10 -1° | 0.12
5: C5-C6-C7-C8 94°; C7-C8-C9-C10 -178° | 0.57

Cc1cccc(/C=C/CN)c1:

1: C5-C6-C7-C8 173°; C7-C8-C9-N10 124°; C8-C9-N10-H22 178° | 0.00
2: C5-C6-C7-C8 173°; C7-C8-C9-N10 124°; C8-C9-N10-H22 -65° | 0.02
3: C5-C6-C7-C8 8°; C7-C8-C9-N10 -124°; C8-C9-N10-H22 65° | 0.03
4: C5-C6-C7-C8 -10°; C7-C8-C9-N10 118°; C8-C9-N10-H22 65° | 0.09
5: C5-C6-C7-C8 -168°; C7-C8-C9-N10 116°; C8-C9-N10-H22 -52° | 0.13

Cc1cccc(/C=C\CN)c1:

1: C5-C6-C7-C8 143°; C7-C8-C9-N10 -141°; C8-C9-N10-H22 -177° | 0.00
2: C5-C6-C7-C8 143°; C7-C8-C9-N10 -133°; C8-C9-N10-H22 56° | 0.15
3: C5-C6-C7-C8 141°; C7-C8-C9-N10 107°; C8-C9-N10-H22 65° | 0.46
4: C5-C6-C7-C8 -43°; C7-C8-C9-N10 115°; C8-C9-N10-H22 -63° | 0.56
5: C5-C6-C7-C8 -41°; C7-C8-C9-N10 108°; C8-C9-N10-H22 -52° | 0.56